# Reaction enthalpies from bond strengths (computed, isolated molecules, 298.15 K, bond dissociation enthalpies in kcal/mol, ±0.7 kcal/mol)

CS(=O)CC=C=Cc1ccc([N+](=O)[O-])cc1 + ClCl → CS(=O)CC=C=Cc1ccc([N+](=O)[O-])cc1Cl + Cl
Broken: C-H in CS(=O)CC=C=Cc1ccc([N+](=O)[O-])cc1 113.4, Cl-Cl in ClCl 57.8
Formed: C-Cl in CS(=O)CC=C=Cc1ccc([N+](=O)[O-])cc1Cl 96.3, H-Cl in Cl 103.0
ΔH = 171.2 - 199.3 = -28.1 kcal/mol